Calculated conformers of FC(F)c1nccc2c3c(ccc12)CCCCCC3 (isolated molecules, atoms numbered as in the SMILES, hydrogens last, machine-learned potential, ±0.1 kcal/mol)

conformer	shape	energy above the lowest (kcal/mol)
1	F1-C2-C4-N5 -121°	0.00
2	F1-C2-C4-N5 -123°	0.43
3	F1-C2-C4-N5 -4°	3.40
4	F1-C2-C4-N5 -122°	7.40
5	F1-C2-C4-N5 -120°	7.45